Bond strengths, computed (gas phase, 298.15 K, some bonds left out, ±0.5 kcal/mol):

CCC[Si](C)(c1nnno1)C(C=Nc1ncc(NO)s1)C(F)F:

bond,radicals formed,bond dissociation enthalpy (kcal/mol)
C-C,[CH3] (methyl radical) + [CH2]C[Si](C)(c1nnno1)C(C=Nc1ncc(NO)s1)C(F)F,87.2
C-C,[CH2]C (ethyl radical) + [CH2][Si](C)(c1nnno1)C(C=Nc1ncc(NO)s1)C(F)F,86.6
C-Si,[CH2]CC + C[Si](c1nnno1)C(C=Nc1ncc(NO)s1)C(F)F,89.4
C-Si,CCC[Si](C)c1nnno1 + ONc1cnc(N=C[CH]C(F)F)s1,72.5
C-C,CCC[Si](C)([CH]C(F)F)c1nnno1 + [CH]=Nc1ncc(NO)s1,94.3
C-N,CCC[Si](C)(c1nnno1)C(C=[N])C(F)F + ONc1cn[c]s1,92.7
C-N,CCC[Si](C)(c1nnno1)C(C=Nc1nc[c]s1)C(F)F + [NH]O,85.6
N-O,CCC[Si](C)(c1nnno1)C(C=Nc1ncc([NH])s1)C(F)F + [OH] (hydroxyl radical),39.4
C-C,CCC[Si](C)([CH]C=Nc1ncc(NO)s1)c1nnno1 + F[CH]F,73.6
C-F,CCC[Si](C)(c1nnno1)C([CH]F)C=Nc1ncc(NO)s1 + [F] (fluorine atom),119.9
C-H,[CH2]CC[Si](C)(c1nnno1)C(C=Nc1ncc(NO)s1)C(F)F + [H] (hydrogen atom),101.4
C-H,C[CH]C[Si](C)(c1nnno1)C(C=Nc1ncc(NO)s1)C(F)F + [H] (hydrogen atom),96.0
C-H,CC[CH][Si](C)(c1nnno1)C(C=Nc1ncc(NO)s1)C(F)F + [H] (hydrogen atom),97.4
C-H,[CH2][Si](CCC)(c1nnno1)C(C=Nc1ncc(NO)s1)C(F)F + [H] (hydrogen atom),101.7
C-H,CCC[Si](C)([C](C=Nc1ncc(NO)s1)C(F)F)c1nnno1 + [H] (hydrogen atom),80.6
C-H,CCC[Si](C)(c1nnno1)C([C]=Nc1ncc(NO)s1)C(F)F + [H] (hydrogen atom),101.1
C-H,CCC[Si](C)(c1nnno1)C(C=Nc1n[c]c(NO)s1)C(F)F + [H] (hydrogen atom),114.5
N-H,CCC[Si](C)(c1nnno1)C(C=Nc1ncc([N]O)s1)C(F)F + [H] (hydrogen atom),68.7
O-H,CCC[Si](C)(c1nnno1)C(C=Nc1ncc(N[O])s1)C(F)F + [H] (hydrogen atom),72.3
C-H,CCC[Si](C)(c1nnno1)C(C=Nc1ncc(NO)s1)[C](F)F + [H] (hydrogen atom),102.3

CCCc1c(C)ccc(B(O)O)c1C(C)(O)C(N)=O:

bond,radicals formed,bond dissociation enthalpy (kcal/mol)
C-C,[CH3] (methyl radical) + [CH2]Cc1c(C)ccc(B(O)O)c1C(C)(O)C(N)=O,88.1
C-C,[CH2]C (ethyl radical) + [CH2]c1c(C)ccc(B(O)O)c1C(C)(O)C(N)=O,74.2
C-C,[CH2]CC + Cc1[c]c(C(C)(O)C(N)=O)c(B(O)O)cc1,92.1
C-C,CCCc1[c]ccc(B(O)O)c1C(C)(O)C(N)=O + [CH3] (methyl radical),100.4
C-B,CCCc1c(C(C)(O)C(N)=O)[c]ccc1C + O[B]O,111.1
B-O,CCCc1c(C)ccc([B]O)c1C(C)(O)C(N)=O + [OH] (hydroxyl radical),149.3
C-C,CCCc1[c]c(B(O)O)ccc1C + C[C](O)C(N)=O,77.7
C-C,CCCc1c(C)ccc(B(O)O)c1[C](O)C(N)=O + [CH3] (methyl radical),68.9
C-O,CCCc1c(C)ccc(B(O)O)c1[C](C)C(N)=O + [OH] (hydroxyl radical),83.5
C-C,CCCc1c(C)ccc(B(O)O)c1[C](C)O + N[C]=O,75.6
C-N,CCCc1c(C)ccc(B(O)O)c1C(C)(O)[C]=O + [NH2] (amino radical),102.2
C-H,[CH2]CCc1c(C)ccc(B(O)O)c1C(C)(O)C(N)=O + [H] (hydrogen atom),101.4
C-H,C[CH]Cc1c(C)ccc(B(O)O)c1C(C)(O)C(N)=O + [H] (hydrogen atom),96.4
C-H,CC[CH]c1c(C)ccc(B(O)O)c1C(C)(O)C(N)=O + [H] (hydrogen atom),91.3
C-H,[CH2]c1ccc(B(O)O)c(C(C)(O)C(N)=O)c1CCC + [H] (hydrogen atom),88.9
C-H,CCCc1c(C)[c]cc(B(O)O)c1C(C)(O)C(N)=O + [H] (hydrogen atom),112.0
C-H,CCCc1c(C)c[c]c(B(O)O)c1C(C)(O)C(N)=O + [H] (hydrogen atom),111.9
O-H,CCCc1c(C)ccc(B([O])O)c1C(C)(O)C(N)=O + [H] (hydrogen atom),113.8
C-H,[CH2]C(O)(C(N)=O)c1c(B(O)O)ccc(C)c1CCC + [H] (hydrogen atom),100.1
O-H,CCCc1c(C)ccc(B(O)O)c1C(C)([O])C(N)=O + [H] (hydrogen atom),102.7
N-H,CCCc1c(C)ccc(B(O)O)c1C(C)(O)C([NH])=O + [H] (hydrogen atom),116.8

CCCc1cc(NC(C)=O)ccc1SC:

bond,radicals formed,bond dissociation enthalpy (kcal/mol)
C-C,[CH3] (methyl radical) + [CH2]Cc1cc(NC(C)=O)ccc1SC,90.5
C-C,[CH2]C (ethyl radical) + [CH2]c1cc(NC(C)=O)ccc1SC,77.1
C-C,[CH2]CC + CSc1[c]cc(NC(C)=O)cc1,102.3
C-N,CCCc1c[c]ccc1SC + CC([NH])=O,110.0
C-N,CCCc1cc([NH])ccc1SC + C[C]=O (acetyl radical),80.3
C-C,CCCc1cc(N[C]=O)ccc1SC + [CH3] (methyl radical),87.9
C-S,CCCc1[c]ccc(NC(C)=O)c1 + C[S],86.6
C-S,CCCc1cc(NC(C)=O)ccc1[S] + [CH3] (methyl radical),64.2
C-H,[CH2]CCc1cc(NC(C)=O)ccc1SC + [H] (hydrogen atom),101.7
C-H,C[CH]Cc1cc(NC(C)=O)ccc1SC + [H] (hydrogen atom),99.4
C-H,CC[CH]c1cc(NC(C)=O)ccc1SC + [H] (hydrogen atom),87.9
C-H,CCCc1[c]c(NC(C)=O)ccc1SC + [H] (hydrogen atom),112.4
N-H,CCCc1cc([N]C(C)=O)ccc1SC + [H] (hydrogen atom),92.9
C-H,[CH2]C(=O)Nc1ccc(SC)c(CCC)c1 + [H] (hydrogen atom),97.8
C-H,CCCc1cc(NC(C)=O)[c]cc1SC + [H] (hydrogen atom),113.0
C-H,CCCc1cc(NC(C)=O)c[c]c1SC + [H] (hydrogen atom),111.0
C-H,[CH2]Sc1ccc(NC(C)=O)cc1CCC + [H] (hydrogen atom),93.4

CCCc1ccccn1:

bond,radicals formed,bond dissociation enthalpy (kcal/mol)
C-C,[CH3] (methyl radical) + [CH2]Cc1ccccn1,90.1
C-C,[CH2]C (ethyl radical) + [CH2]c1ccccn1,78.2
C-C,[CH2]CC + [c]1ccccn1,99.4
C-H,[CH2]CCc1ccccn1 + [H] (hydrogen atom),101.4
C-H,C[CH]Cc1ccccn1 + [H] (hydrogen atom),99.1
C-H,CC[CH]c1ccccn1 + [H] (hydrogen atom),88.4
C-H,CCCc1[c]cccn1 + [H] (hydrogen atom),112.7
C-H,CCCc1c[c]ccn1 + [H] (hydrogen atom),111.7
C-H,CCCc1cc[c]cn1 + [H] (hydrogen atom),113.4
C-H,CCCc1ccc[c]n1 + [H] (hydrogen atom),106.8

CCCc1ccnnn1:

bond,radicals formed,bond dissociation enthalpy (kcal/mol)
C-C,[CH3] (methyl radical) + [CH2]Cc1ccnnn1,90.4
C-C,[CH2]C (ethyl radical) + [CH2]c1ccnnn1,79.6
C-C,[CH2]CC + [c]1ccnnn1,100.8
C-H,[CH2]CCc1ccnnn1 + [H] (hydrogen atom),101.6
C-H,C[CH]Cc1ccnnn1 + [H] (hydrogen atom),99.0
C-H,CC[CH]c1ccnnn1 + [H] (hydrogen atom),89.0
C-H,CCCc1[c]cnnn1 + [H] (hydrogen atom),110.8
C-H,CCCc1c[c]nnn1 + [H] (hydrogen atom),107.2

CCCc1nc(F)no1:

bond,radicals formed,bond dissociation enthalpy (kcal/mol)
C-C,[CH3] (methyl radical) + [CH2]Cc1nc(F)no1,90.6
C-C,[CH2]C (ethyl radical) + [CH2]c1nc(F)no1,80.6
C-C,[CH2]CC + Fc1n[c]on1,115.6
C-F,CCCc1n[c]no1 + [F] (fluorine atom),130.4
C-H,[CH2]CCc1nc(F)no1 + [H] (hydrogen atom),102.0
C-H,C[CH]Cc1nc(F)no1 + [H] (hydrogen atom),99.7
C-H,CC[CH]c1nc(F)no1 + [H] (hydrogen atom),89.7